# Bond strengths of Nc1ccncc1O, computed (isolated molecules, 298.15 K, from a machine-learned potential, ±0.02 eV)

bond: radicals formed; bond dissociation enthalpy (eV)
C-N: amino radical, [NH2] + Oc1[c]ccnc1; 4.640
C-O: Nc1[c]cncc1 + hydroxyl radical, [OH]; 4.848
N-H: [NH]c1ccncc1O + hydrogen atom, [H]; 3.851
C-H: Nc1[c]cncc1O + hydrogen atom, [H]; 4.927
C-H: Nc1c[c]ncc1O + hydrogen atom, [H]; 4.683
C-H: Nc1ccn[c]c1O + hydrogen atom, [H]; 4.608
O-H: Nc1ccncc1[O] + hydrogen atom, [H]; 3.476